Conformers of C1C[C@@H]2N[C@@H](OCn3nnc4c3CCS4)O[C@@H]2C1, calculated (gas phase, atoms numbered as in the SMILES, hydrogens last, from a machine-learned potential, ±0.4 kJ/mol)

conformer	shape	ΔE (kJ/mol)
1	N4-C5-O6-C7 172°; C5-O6-C7-N8 -90°; O6-C7-N8-N9 127°	0.00
2	N4-C5-O6-C7 175°; C5-O6-C7-N8 -88°; O6-C7-N8-N9 124°	0.09
3	N4-C5-O6-C7 -178°; C5-O6-C7-N8 75°; O6-C7-N8-N9 -115°	0.73
4	N4-C5-O6-C7 -161°; C5-O6-C7-N8 -65°; O6-C7-N8-N9 106°	1.32
5	N4-C5-O6-C7 -174°; C5-O6-C7-N8 179°; O6-C7-N8-N9 -100°	6.77